**Conformers (calculated, gas phase, atoms numbered as in the SMILES, hydrogens last, machine-learned potential, ±0.4 kJ/mol)**

O=C(O)C[C@H](O)Cc1ccccc1:

| conformer | shape | ΔE (kJ/mol) |
| --- | --- | --- |
| 1 | O1-C2-O3-H14 1°; O1-C2-C4-C5 8°; C2-C4-C5-O6 -61°; C4-C5-O6-H18 62°; C4-C5-C7-C8 -63°; hydrogen bond O6-H···O1 2.10 Å | 0.0 |
| 2 | O1-C2-O3-H14 1°; O1-C2-C4-C5 15°; C2-C4-C5-O6 -62°; C4-C5-O6-H18 59°; C4-C5-C7-C8 53°; hydrogen bond O6-H···O1 2.07 Å | 1.8 |
| 3 | O1-C2-O3-H14 -2°; O1-C2-C4-C5 -19°; C2-C4-C5-O6 62°; C4-C5-O6-H18 -59°; C4-C5-C7-C8 -58°; hydrogen bond O6-H···O1 2.09 Å | 2.3 |
| 4 | O1-C2-O3-H14 1°; O1-C2-C4-C5 9°; C2-C4-C5-O6 -169°; C4-C5-O6-H18 -70°; C4-C5-C7-C8 61° | 8.6 |

COc1ccc2c(C(C)=O)c[nH]c2c1:

| conformer | shape | ΔE (kJ/mol) |
| --- | --- | --- |
| 1 | C1-O2-C3-C4 -179°; C6-C7-C8-C9 -180° | 0.0 |
| 2 | C1-O2-C3-C4 1°; C6-C7-C8-C9 179° | 1.7 |
| 3 | C1-O2-C3-C4 180°; C6-C7-C8-C9 0° | 3.9 |
| 4 | C1-O2-C3-C4 1°; C6-C7-C8-C9 0° | 6.4 |

CC(C)(C)/C=N/C(=O)COc1ccccc1:

| conformer | shape | ΔE (kJ/mol) |
| --- | --- | --- |
| 1 | C1-C2-C5-N6 -121°; C5-N6-C7-O8 -66°; N6-C7-C9-O10 -27°; C7-C9-O10-C11 -66°; C9-O10-C11-C12 -6° | 0.0 |
| 2 | C1-C2-C5-N6 -127°; C5-N6-C7-O8 -73°; N6-C7-C9-O10 -34°; C7-C9-O10-C11 -65°; C9-O10-C11-C12 -6° | 0.0 |
| 3 | C1-C2-C5-N6 122°; C5-N6-C7-O8 46°; N6-C7-C9-O10 173°; C7-C9-O10-C11 -71°; C9-O10-C11-C12 177° | 10.2 |
| 4 | C1-C2-C5-N6 -121°; C5-N6-C7-O8 -42°; N6-C7-C9-O10 -173°; C7-C9-O10-C11 -179°; C9-O10-C11-C12 -179° | 13.4 |